Computed conformers (isolated molecules, atoms numbered as in the SMILES, hydrogens last, ±0.004 eV):

N/C(=N\c1[nH]ncc1[C@@H](Cl)c1ccnc(NO)c1)c1nccnn1

conformer: shape, ΔE (eV)
1: H25-N1-C2-N3 16°; C2-N3-C4-N5 100°; C7-C8-C9-Cl10 101°; C8-C9-C11-C12 79°; N14-C15-N16-O17 -155°, 0.000
2: H25-N1-C2-N3 -171°; C2-N3-C4-N5 132°; C7-C8-C9-Cl10 26°; C8-C9-C11-C12 146°; N14-C15-N16-O17 -13°; hydrogen bond O17-H···N14 1.88 Å, 0.046
3: H25-N1-C2-N3 171°; C2-N3-C4-N5 95°; C7-C8-C9-Cl10 96°; C8-C9-C11-C12 84°; N14-C15-N16-O17 13°; hydrogen bond O17-H···N14 1.90 Å, 0.067
4: H25-N1-C2-N3 172°; C2-N3-C4-N5 88°; C7-C8-C9-Cl10 89°; C8-C9-C11-C12 83°; N14-C15-N16-O17 -22°; hydrogen bond O17-H···N14 1.91 Å, 0.115

CC(=O)[C@@H](SC1CCCCC1)c1ccsc1C(F)F

1: C1-C2-C4-S5 87°; C2-C4-S5-C6 74°; C4-S5-C6-C7 -141°; C2-C4-C12-C13 -21°; S15-C16-C17-F18 119°; S5 on C6 equatorial, 0.000
2: C1-C2-C4-S5 80°; C2-C4-S5-C6 63°; C4-S5-C6-C7 -102°; C2-C4-C12-C13 -142°; S15-C16-C17-F18 -20°; S5 on C6 axial, 0.038
3: C1-C2-C4-S5 -48°; C2-C4-S5-C6 -90°; C4-S5-C6-C7 69°; C2-C4-C12-C13 0°; S15-C16-C17-F18 127°; S5 on C6 equatorial, 0.113
4: C1-C2-C4-S5 157°; C2-C4-S5-C6 -175°; C4-S5-C6-C7 -81°; C2-C4-C12-C13 -67°; S15-C16-C17-F18 -45°; S5 on C6 equatorial, 0.126
5: C1-C2-C4-S5 174°; C2-C4-S5-C6 -65°; C4-S5-C6-C7 -76°; C2-C4-C12-C13 126°; S15-C16-C17-F18 33°; S5 on C6 axial, 0.131

O=C(O)Nc1ccc(F)cc1

1: O1-C2-O3-H12 0°; O1-C2-N4-C5 0°; C2-N4-C5-C6 0°, 0.000
2: O1-C2-O3-H12 0°; O1-C2-N4-C5 179°; C2-N4-C5-C6 -179°, 0.118

C=Cc1ccc(CC)cc1F

1: C1-C2-C3-C4 -9°; C5-C6-C7-C8 97°, 0.000
2: C1-C2-C3-C4 179°; C5-C6-C7-C8 83°, 0.013
3: C1-C2-C3-C4 180°; C5-C6-C7-C8 -154°, 0.044

O[C@@H](C[C@@H]1CO1)C(F)(F)F

1: H11-O1-C2-C3 31°; O1-C2-C3-C4 -67°; C2-C3-C4-C5 134°; O1-C2-C7-F8 55°; hydrogen bond O1-H···O6 2.00 Å, 0.000
2: H11-O1-C2-C3 179°; O1-C2-C3-C4 -79°; C2-C3-C4-C5 24°; O1-C2-C7-F8 -66°, 0.036
3: H11-O1-C2-C3 -58°; O1-C2-C3-C4 -75°; C2-C3-C4-C5 19°; O1-C2-C7-F8 -63°, 0.070
4: H11-O1-C2-C3 -59°; O1-C2-C3-C4 -62°; C2-C3-C4-C5 -94°; O1-C2-C7-F8 179°, 0.081

O[C@@H](C[C@H]1CO1)C(F)(F)F

1: H11-O1-C2-C3 172°; O1-C2-C3-C4 -66°; C2-C3-C4-C5 -140°; O1-C2-C7-F8 175°, 0.000
2: H11-O1-C2-C3 -38°; O1-C2-C3-C4 64°; C2-C3-C4-C5 -126°; O1-C2-C7-F8 63°; hydrogen bond O1-H···O6 1.99 Å, 0.003
3: H11-O1-C2-C3 41°; O1-C2-C3-C4 -64°; C2-C3-C4-C5 -27°; O1-C2-C7-F8 -65°; hydrogen bond O1-H···O6 1.92 Å, 0.013
4: H11-O1-C2-C3 -63°; O1-C2-C3-C4 -63°; C2-C3-C4-C5 -143°; O1-C2-C7-F8 179°, 0.052
5: H11-O1-C2-C3 177°; O1-C2-C3-C4 -68°; C2-C3-C4-C5 94°; O1-C2-C7-F8 55°, 0.053